Calculated bonds broken and formed (gas phase, 298.15 K, bond dissociation enthalpies in kJ/mol, ±2 kJ/mol)

C=CC1CCCC(S)O1 + OO (hydrogen peroxide) -> OC1CCCC(S)O1 + C=CO (vinyl alcohol)
Broken: C-C in C=CC1CCCC(S)O1 411, O-O in OO (hydrogen peroxide) 210
Formed: C-O in OC1CCCC(S)O1 418, C-O in C=CO (vinyl alcohol) 459
ΔH = 621 - 877 = -256 kJ/mol

C=CCOC(=O)OCO + S (hydrogen sulfide) -> O=C(OCO)OCS + C=C (ethylene)
Broken: C-C in C=CCOC(=O)OCO 419, S-H in S (hydrogen sulfide) 380
Formed: C-S in O=C(OCO)OCS 314, C-H in C=C (ethylene) 462
ΔH = 799 - 776 = 23 kJ/mol